**Geometry and vibrations (computed, isolated molecules, Å, at the energy minimum)**

N#CCC(=O)/C=C\[C@H](O)CF, C7H8FNO2:

19
N#CCC(=O)/C=C\[C@H](O)CF C7H8FNO2
F 0.1572 0.1325 -3.5749
H 1.4859 0.1868 3.0031
H 2.3366 -1.2051 2.3209
H -2.0944 1.0017 -0.1279
H -1.1710 -0.0706 1.7899
O 1.6337 -0.3907 0.0931
N -0.3039 -2.3071 3.6793
H 0.2393 -1.0315 -1.9294
C 0.8614 -0.3569 1.0275
H -0.7544 2.1538 -2.9431
H 0.6627 1.2795 -1.2839
C 0.4454 -1.6119 3.1397
C -0.3782 -0.2408 -2.3467
H -1.3958 -0.5862 -2.5236
C -1.0593 0.6829 -0.1584
O -1.1110 2.0325 -2.0591
C -0.3749 0.9848 -1.4531
C -0.5434 0.0778 0.9215
C 1.3641 -0.7314 2.4252

Harmonic vibrations (cm^-1): 23, 47, 79, 119, 123, 172, 189, 273, 309, 350, 360, 379, 438, 482, 496, 539, 634, 734, 770, 847, 918, 948, 971, 1011, 1044, 1066, 1115, 1135, 1156, 1230, 1236, 1272, 1279, 1303, 1344, 1383, 1426, 1457, 1465, 1501, 1672, 1750, 2300, 3056, 3061, 3077, 3138, 3152, 3171, 3192, 3827
Zero-point energy: 3.907 eV
Entropy at 298.15 K (vibrations below 60 cm^-1 counted as 60): 446.2 J/(mol K)
Rotational constants (GHz): 2.474, 0.482, 0.452

CC(=O)CC(=O)/C=C\CC(=O)O, C8H10O4:

22
CC(=O)CC(=O)/C=C\CC(=O)O C8H10O4
H 2.6901 0.2756 0.4873
H -1.1140 -1.9938 1.8904
C -1.5237 -2.4649 -0.1453
H 0.7116 1.9286 -0.9001
C -0.7145 -0.2779 0.6487
C -2.5467 -2.2241 -1.2190
C -1.5473 -1.4931 1.0273
H 0.6791 2.4045 0.7515
H -2.5650 -1.1672 -1.4865
O 2.2224 3.9891 -0.5847
H -2.3294 -2.8383 -2.0867
H -3.5349 -2.4719 -0.8294
C 1.6346 0.5067 0.4188
H 1.1062 -1.4435 0.9717
C 1.3085 1.9064 0.0127
O 3.6810 2.3724 -0.0670
O -1.2484 0.7573 0.2945
O -0.6990 -3.3476 -0.2046
H -2.5595 -1.1546 1.2336
H 3.0569 4.4581 -0.7082
C 2.5433 2.7380 -0.2037
C 0.7487 -0.4600 0.6986

Harmonic vibrations (cm^-1): 14, 25, 44, 48, 84, 115, 138, 154, 224, 279, 336, 376, 456, 467, 494, 521, 547, 619, 639, 672, 717, 772, 843, 851, 916, 937, 949, 1004, 1032, 1052, 1069, 1120, 1162, 1196, 1218, 1248, 1259, 1283, 1294, 1399, 1404, 1419, 1461, 1469, 1479, 1484, 1670, 1732, 1778, 1820, 3043, 3066, 3080, 3095, 3113, 3153, 3167, 3177, 3195, 3775
Zero-point energy: 4.659 eV
Entropy at 298.15 K (vibrations below 60 cm^-1 counted as 60): 482.2 J/(mol K)
Rotational constants (GHz): 2.306, 0.354, 0.333

C=C/C=C/c1ccc([N+](=O)[O-])cc1, C10H9NO2:

22
C=C/C=C/c1ccc([N+](=O)[O-])cc1 C10H9NO2
H 1.7035 0.0305 0.4402
H 1.4046 -1.9720 -0.1842
H 1.8757 2.3979 1.1228
H -2.4501 0.6073 -0.4540
H -0.8736 -3.7914 -1.2410
H 0.8488 -5.5164 -1.2793
C 0.8292 0.6627 0.3901
C -0.3928 0.1417 -0.0590
C 0.9413 1.9868 0.7755
C 0.3915 -2.1991 -0.4965
H -2.2568 2.9887 0.2359
H 2.0924 -4.3059 -0.6432
C 0.1376 -3.5584 -0.9273
C -1.5012 0.9951 -0.1091
N -0.0685 4.2021 1.1192
O 1.0217 4.5904 1.5138
C -0.5603 -1.2489 -0.4761
C -1.4076 2.3252 0.2724
C 1.0767 -4.5132 -0.9526
O -1.0698 4.8991 1.0411
C -0.1827 2.7995 0.7104
H -1.5594 -1.5217 -0.7992

Harmonic vibrations (cm^-1): 19, 55, 85, 87, 138, 202, 220, 272, 324, 338, 416, 458, 495, 504, 541, 641, 645, 679, 703, 767, 838, 843, 854, 879, 893, 927, 964, 968, 986, 994, 1031, 1032, 1123, 1134, 1186, 1202, 1241, 1292, 1317, 1325, 1346, 1352, 1384, 1437, 1464, 1535, 1580, 1639, 1646, 1655, 1688, 3147, 3149, 3156, 3164, 3188, 3204, 3235, 3235, 3248
Zero-point energy: 4.592 eV
Entropy at 298.15 K (vibrations below 60 cm^-1 counted as 60): 449.6 J/(mol K)
Rotational constants (GHz): 3.267, 0.298, 0.273

C=C/C=C\c1ccc([N+](=O)[O-])cc1, C10H9NO2:

22
C=C/C=C\c1ccc([N+](=O)[O-])cc1 C10H9NO2
C -4.0561 -0.7242 -0.1126
H -0.5393 -0.8400 1.3306
C 2.3632 0.9125 -0.5305
C 2.2190 1.0226 0.8440
H 1.5305 0.0658 -2.3061
O 3.0870 1.8380 2.8161
H -0.1785 -1.7920 -2.1957
O 4.0839 2.3688 0.9677
H -4.6391 -0.1312 0.5759
C -2.7400 -0.5266 -0.2634
C 0.3518 -0.4447 -0.5847
H -2.2502 0.2485 0.3108
H 3.1905 1.3990 -1.0217
C 1.4305 0.1677 -1.2343
C -1.9409 -1.2890 -1.2069
C 1.1831 0.4073 1.5283
H 1.1239 0.4989 2.6011
H -2.4964 -1.9421 -1.8705
C -0.6066 -1.2275 -1.3760
C 0.2535 -0.3270 0.8067
H -4.5746 -1.4868 -0.6788
N 3.2047 1.8021 1.5999

Harmonic vibrations (cm^-1): 36, 55, 74, 104, 168, 201, 253, 286, 316, 391, 422, 427, 493, 528, 601, 636, 654, 707, 725, 768, 796, 814, 854, 870, 889, 935, 943, 985, 989, 1001, 1034, 1037, 1121, 1133, 1140, 1199, 1221, 1269, 1321, 1332, 1343, 1386, 1403, 1433, 1479, 1534, 1581, 1630, 1647, 1652, 1688, 3147, 3150, 3169, 3182, 3192, 3206, 3236, 3236, 3245
Zero-point energy: 4.604 eV
Entropy at 298.15 K (vibrations below 60 cm^-1 counted as 60): 445.3 J/(mol K)
Rotational constants (GHz): 2.164, 0.364, 0.324

C=CC[C@H]([SiH3])c1ccccc1, C10H14Si:

25
C=CC[C@H]([SiH3])c1ccccc1 C10H14Si
C -1.2919 -3.0870 1.4193
C 0.3263 0.3864 -0.4858
H 1.2294 0.1118 -3.7522
H -1.2631 0.0940 1.7935
H -0.9031 -3.3321 2.3996
H 1.3775 -0.9967 0.7273
C -0.2882 1.4399 -3.0163
C 0.6781 -0.1676 0.8735
Si 1.5895 1.1391 1.8775
H 0.6900 2.2852 2.1262
H -0.2284 -1.0434 2.6388
H 2.7807 1.6060 1.1421
H -1.1905 1.7319 0.2349
C 0.6972 0.4690 -2.8815
H -1.7603 -3.8820 0.8578
H -0.5264 1.8438 -3.9898
C -0.9658 1.8862 -1.8869
C 0.9983 -0.0519 -1.6276
C -0.6592 1.3666 -0.6345
C -0.5406 -0.7134 1.6456
H -1.5898 -1.6381 -0.0594
H -1.7337 2.6416 -1.9792
C -1.1965 -1.8522 0.9286
H 1.7628 -0.8123 -1.5312
H 2.0076 0.5753 3.1794

Harmonic vibrations (cm^-1): 33, 54, 82, 103, 140, 161, 201, 238, 321, 356, 410, 455, 491, 519, 598, 627, 654, 673, 711, 746, 788, 839, 856, 925, 926, 935, 943, 951, 961, 964, 987, 1004, 1017, 1024, 1037, 1054, 1094, 1140, 1170, 1176, 1202, 1216, 1240, 1315, 1318, 1336, 1346, 1375, 1458, 1486, 1490, 1531, 1629, 1650, 1692, 2237, 2244, 2256, 3021, 3031, 3071, 3139, 3152, 3170, 3173, 3186, 3195, 3207, 3233
Zero-point energy: 5.577 eV
Entropy at 298.15 K (vibrations below 60 cm^-1 counted as 60): 450.1 J/(mol K)
Rotational constants (GHz): 1.182, 0.690, 0.527

C=C/C=C(/N)C(=O)NC(C)=O, C7H10N2O2:

21
C=C/C=C(/N)C(=O)NC(C)=O C7H10N2O2
O -1.0468 -1.3522 -1.4016
N 1.3871 -2.3272 -0.7531
C 1.7277 1.2381 0.4794
H 3.6741 1.6056 1.2219
O -2.6350 1.0655 1.5486
H -3.4322 -0.9975 -0.5877
H 0.7669 1.6904 0.2723
H 2.3399 -2.4351 -1.0565
C -3.2968 0.0796 -0.5259
H -0.4381 0.2432 1.2490
H 2.9689 -0.4922 0.1879
C 2.6907 2.0047 1.0123
N -1.0123 -0.0301 0.4665
H 2.5120 3.0436 1.2432
H -2.9061 0.3975 -1.4895
C -2.3381 0.4169 0.5722
H 0.7227 -2.7129 -1.4069
C 1.9405 -0.1500 0.1217
H -4.2360 0.5745 -0.3040
C -0.4316 -0.8169 -0.5003
C 1.0425 -1.0457 -0.3495

Harmonic vibrations (cm^-1): 46, 60, 84, 104, 176, 187, 198, 247, 282, 316, 383, 387, 416, 460, 514, 575, 590, 651, 669, 678, 722, 798, 846, 880, 914, 918, 983, 1034, 1047, 1067, 1133, 1193, 1214, 1275, 1301, 1333, 1406, 1418, 1460, 1466, 1481, 1521, 1632, 1647, 1685, 1751, 1784, 3070, 3134, 3147, 3150, 3180, 3181, 3249, 3554, 3599, 3665
Zero-point energy: 4.579 eV
Entropy at 298.15 K (vibrations below 60 cm^-1 counted as 60): 448.9 J/(mol K)
Rotational constants (GHz): 1.405, 0.785, 0.534